**Conformers (computed, gas phase, atoms numbered as in the SMILES, hydrogens last, ±0.1 kcal/mol)**

CC(=O)N[C@@H]1[C@@H](O)CCO[C@H]1O:

conformer,shape,relative energy (kcal/mol)
1,C1-C2-N4-C5 -176°; C2-N4-C5-C6 -21°; C5-C6-O7-H19 -70°; O10-C11-O12-H25 -54°; N4 on C5 equatorial; O7 on C6 equatorial; O12 on C11 equatorial; hydrogen bond O7-H···O3 1.76 Å,0.00
2,C1-C2-N4-C5 168°; C2-N4-C5-C6 -154°; C5-C6-O7-H19 68°; O10-C11-O12-H25 106°; N4 on C5 equatorial; O7 on C6 equatorial; O12 on C11 equatorial; hydrogen bond O12-H···O3 1.87 Å,0.86
3,C1-C2-N4-C5 -172°; C2-N4-C5-C6 -159°; C5-C6-O7-H19 39°; O10-C11-O12-H25 -61°; N4 on C5 axial; O7 on C6 axial; O12 on C11 axial; hydrogen bond O7-H···O12 1.98 Å,1.70
4,C1-C2-N4-C5 169°; C2-N4-C5-C6 68°; C5-C6-O7-H19 -60°; O10-C11-O12-H25 -60°; N4 on C5 equatorial; O7 on C6 equatorial; O12 on C11 equatorial,2.29
5,C1-C2-N4-C5 -171°; C2-N4-C5-C6 -59°; C5-C6-O7-H19 -56°; O10-C11-O12-H25 43°; hydrogen bond O7-H···O3 1.86 Å,3.36

CC(=O)N[C@H]1[C@@H](OC(=O)c2ncn[nH]2)CCC[C@]1(NN)NC(C)=O:

conformer,shape,relative energy (kcal/mol)
1,C1-C2-N4-C5 -12°; C2-N4-C5-C6 102°; C5-C6-O7-C8 -151°; C6-O7-C8-O9 -5°; O7-C8-C10-N11 -3°; N4 on C5 equatorial; O7 on C6 axial; N19 on C18 axial; N21 on C18 equatorial,0.00
2,C1-C2-N4-C5 -176°; C2-N4-C5-C6 139°; C5-C6-O7-C8 -155°; C6-O7-C8-O9 -11°; O7-C8-C10-N11 -14°; N4 on C5 equatorial; O7 on C6 axial; N19 on C18 axial; N21 on C18 equatorial; hydrogen bond N20-H···O24 1.97 Å; hydrogen bond N21-H···O3 1.96 Å,0.21
3,C1-C2-N4-C5 174°; C2-N4-C5-C6 78°; C5-C6-O7-C8 -96°; C6-O7-C8-O9 -14°; O7-C8-C10-N11 -6°; N4 on C5 equatorial; O7 on C6 axial; N19 on C18 axial; N21 on C18 equatorial; hydrogen bond N4-H···O24 1.91 Å,0.61
4,C1-C2-N4-C5 168°; C2-N4-C5-C6 87°; C5-C6-O7-C8 -75°; C6-O7-C8-O9 -10°; O7-C8-C10-N11 140°; hydrogen bond N14-H···O3 1.93 Å; hydrogen bond N19-H···O24 2.23 Å,1.02
5,C1-C2-N4-C5 -172°; C2-N4-C5-C6 132°; C5-C6-O7-C8 -156°; C6-O7-C8-O9 -7°; O7-C8-C10-N11 -10°; N4 on C5 equatorial; O7 on C6 axial; N19 on C18 axial; N21 on C18 equatorial,4.43

CC(=O)N[C@H]1[C@@H](OC(=O)c2ncn[nH]2)CCC[C@@]1(NN)NC(C)=O:

conformer,shape,relative energy (kcal/mol)
1,C1-C2-N4-C5 -163°; C2-N4-C5-C6 146°; C5-C6-O7-C8 -87°; C6-O7-C8-O9 -6°; O7-C8-C10-N11 -5°; N4 on C5 axial; O7 on C6 equatorial; N19 on C18 axial; N21 on C18 equatorial; hydrogen bond N19-H···O24 2.22 Å; hydrogen bond N21-H···O3 1.90 Å,0.00
2,C1-C2-N4-C5 178°; C2-N4-C5-C6 76°; C5-C6-O7-C8 -154°; C6-O7-C8-O9 3°; O7-C8-C10-N11 5°; N4 on C5 equatorial; O7 on C6 axial; N19 on C18 equatorial; N21 on C18 axial; hydrogen bond N4-H···O24 1.92 Å,0.19
3,C1-C2-N4-C5 -170°; C2-N4-C5-C6 136°; C5-C6-O7-C8 -80°; C6-O7-C8-O9 -4°; O7-C8-C10-N11 -2°; N4 on C5 axial; O7 on C6 equatorial; N19 on C18 axial; N21 on C18 equatorial; hydrogen bond N19-H···O24 2.10 Å,3.52
4,C1-C2-N4-C5 -167°; C2-N4-C5-C6 145°; C5-C6-O7-C8 -80°; C6-O7-C8-O9 -4°; O7-C8-C10-N11 -4°; N4 on C5 axial; O7 on C6 equatorial; N19 on C18 axial; N21 on C18 equatorial; hydrogen bond N20-H···O24 2.07 Å; hydrogen bond N21-H···O3 1.88 Å,3.98
5,C1-C2-N4-C5 -180°; C2-N4-C5-C6 77°; C5-C6-O7-C8 -156°; C6-O7-C8-O9 -1°; O7-C8-C10-N11 0°; N4 on C5 equatorial; O7 on C6 axial; N19 on C18 equatorial; N21 on C18 axial; hydrogen bond N20-H···O24 1.94 Å,4.20

CC(=O)N[C@H]1[C@@H](Oc2ccc[nH]2)[C@H]1C(C)C:

conformer,shape,relative energy (kcal/mol)
1,C1-C2-N4-C5 -174°; C2-N4-C5-C6 -162°; C5-C6-O7-C8 -81°; C6-O7-C8-C9 8°; C6-C13-C14-C15 -77°,0.00
2,C1-C2-N4-C5 -174°; C2-N4-C5-C6 -176°; C5-C6-O7-C8 168°; C6-O7-C8-C9 -3°; C6-C13-C14-C15 150°,1.29
3,C1-C2-N4-C5 173°; C2-N4-C5-C6 -169°; C5-C6-O7-C8 -97°; C6-O7-C8-C9 -128°; C6-C13-C14-C15 156°,2.48
4,C1-C2-N4-C5 -2°; C2-N4-C5-C6 -168°; C5-C6-O7-C8 -87°; C6-O7-C8-C9 9°; C6-C13-C14-C15 159°,3.25
5,C1-C2-N4-C5 177°; C2-N4-C5-C6 90°; C5-C6-O7-C8 -110°; C6-O7-C8-C9 -130°; C6-C13-C14-C15 58°; hydrogen bond N12-H···O3 1.89 Å,3.55

CC(=O)N[C@H]1[C@H](S)[C@H](NN)CCC[C@]1(C(F)F)N(C)C:

conformer,shape,relative energy (kcal/mol)
1,C1-C2-N4-C5 176°; C2-N4-C5-C6 92°; C5-C6-S7-H27 59°; C6-C8-N9-N10 156°; C8-N9-N10-H30 155°; hydrogen bond N9-H···O3 2.26 Å,0.00
2,C1-C2-N4-C5 163°; C2-N4-C5-C6 122°; C5-C6-S7-H27 29°; C6-C8-N9-N10 165°; C8-N9-N10-H30 157°,0.85
3,C1-C2-N4-C5 171°; C2-N4-C5-C6 112°; C5-C6-S7-H27 -21°; C6-C8-N9-N10 167°; C8-N9-N10-H30 95°,1.02
4,C1-C2-N4-C5 -169°; C2-N4-C5-C6 131°; C5-C6-S7-H27 -84°; C6-C8-N9-N10 163°; C8-N9-N10-H30 87°,1.35
5,C1-C2-N4-C5 178°; C2-N4-C5-C6 90°; C5-C6-S7-H27 56°; C6-C8-N9-N10 155°; C8-N9-N10-H30 -33°; hydrogen bond N9-H···O3 2.29 Å,2.66

CC(=O)N[C@H]1[C@H](S)[C@H](NN)CCC[C@@]1(C(F)F)N(C)C:

conformer,shape,relative energy (kcal/mol)
1,C1-C2-N4-C5 -171°; C2-N4-C5-C6 121°; C5-C6-S7-H27 -73°; C6-C8-N9-N10 -85°; C8-N9-N10-H30 -150°,0.00
2,C1-C2-N4-C5 166°; C2-N4-C5-C6 93°; C5-C6-S7-H27 43°; C6-C8-N9-N10 173°; C8-N9-N10-H30 90°; hydrogen bond N4-H···N18 2.12 Å,0.25
3,C1-C2-N4-C5 -168°; C2-N4-C5-C6 127°; C5-C6-S7-H27 -69°; C6-C8-N9-N10 160°; C8-N9-N10-H30 35°,0.63
4,C1-C2-N4-C5 -175°; C2-N4-C5-C6 154°; C5-C6-S7-H27 -68°; C6-C8-N9-N10 161°; C8-N9-N10-H30 -152°,0.86
5,C1-C2-N4-C5 -175°; C2-N4-C5-C6 119°; C5-C6-S7-H27 -42°; C6-C8-N9-N10 -82°; C8-N9-N10-H30 -84°,1.02